# Bonds broken and formed (computed, gas phase, 298.15 K, bond dissociation enthalpies in kJ/mol, from a machine-learned potential, ±2 kJ/mol)

CC(=O)n1cccc1 + methane, C → ethane, CC + O=Cn1cccc1; broken C-C in CC(=O)n1cccc1 377.5, C-H in methane, C 438.0; formed C-C in ethane, CC 376.5, C-H in O=Cn1cccc1 401.2; ΔH 815.5 - 777.7 = 37.8 kJ/mol